Bond dissociation enthalpy by substituent, computed (gas phase, 298.15 K, from a machine-learned potential, ±0.02 eV):

substituent: molecule | product | bond dissociation enthalpy (eV)
benzyl: CC(C)CC(CC=O)Cc1ccccc1 | CC(C)CC([CH]C=O)Cc1ccccc1 + [H] | 3.881
4-fluorophenyl: CC(C)CC(CC=O)c1ccc(F)cc1 | CC(C)CC([CH]C=O)c1ccc(F)cc1 + [H] | 3.903
H: CC(C)CCCC=O | CC(C)CC[CH]C=O + [H] | 3.923
methyl: CC(C)CC(C)CC=O | CC(C)CC(C)[CH]C=O + [H] | 3.927
amino: CC(C)CC(N)CC=O | CC(C)CC(N)[CH]C=O + [H] | 3.997
nitro: CC(C)CC(CC=O)[N+](=O)[O-] | CC(C)CC([CH]C=O)[N+](=O)[O-] + [H] | 4.015